**Bonds broken and formed, computed (isolated molecules, 298.15 K, bond dissociation enthalpies in kJ/mol, ±2 kJ/mol)**

OCCc1ccnnn1 + ClCl -> Cl + OC(Cl)Cc1ccnnn1; broken H-C in OCCc1ccnnn1 393.4, Cl-Cl in ClCl 242.0; formed H-Cl in Cl 431.1, C-Cl in OC(Cl)Cc1ccnnn1 348.6; ΔH 635.4 - 779.7 = -144.3 kJ/mol